Geometry, computed (gas phase, Å, at the energy minimum):

22
C6H9N3O3S
N 0.237 2.274 0.816
N -1.044 1.852 0.865
C 2.576 1.343 0.714
N 0.398 0.110 0.816
O -3.365 -1.759 -0.992
O 2.993 -1.055 0.655
H 2.034 -1.169 0.642
S -2.270 -0.534 0.928
H 2.913 0.053 2.404
C -2.360 -0.897 -0.812
O -1.655 -0.449 -1.670
H 0.440 3.257 0.811
C -0.894 0.540 0.858
H 2.897 2.262 1.208
C 3.244 0.134 1.364
H -3.765 -1.266 -2.971
C 1.091 1.234 0.782
C -3.567 -2.143 -2.362
H -2.687 -2.655 -2.739
H -4.424 -2.806 -2.348
H 2.885 1.396 -0.331
H 4.322 0.278 1.364

Structure: COC(=O)Sc1n[nH]c(CCO)n1

41
C12H18N6O4S
H -3.415 2.964 -2.432
H -0.881 1.045 1.054
C -0.902 4.688 0.769
C -2.478 3.004 0.351
O 3.602 -3.758 1.576
H 5.714 -5.086 2.359
O 5.499 -4.246 0.470
H 7.195 -4.565 1.506
C 4.201 -3.953 0.548
H 1.693 -3.309 1.232
N -1.162 4.759 -0.650
N -0.973 -2.732 1.036
N -1.289 3.319 1.156
C -2.415 4.013 -0.834
H 6.106 -3.358 2.249
O -0.972 -1.297 1.268
H -3.399 3.099 0.930
O -2.605 -1.212 -0.314
C -0.149 -3.126 -1.352
H -1.501 3.264 2.144
H -0.654 1.999 -1.525
H -1.878 1.033 -2.349
N 1.259 -3.277 0.322
S 3.575 -3.909 -1.100
H 0.146 4.876 0.988
H -1.881 3.674 -2.919
H -3.383 1.215 -0.461
C -2.380 1.611 -0.301
C -2.394 3.164 -2.105
C -0.056 -3.016 0.011
N 1.074 -3.462 -1.883
H -3.247 4.716 -0.810
C -1.822 -0.642 0.415
C 1.880 -3.533 -0.848
H -0.421 4.259 -1.128
N -1.680 0.687 0.556
C -1.729 1.863 -1.662
H -1.514 5.441 1.277
H -1.909 -2.912 0.680
H -1.021 -2.984 -1.964
C 6.168 -4.317 1.741

Structure: COC(=O)Sc1ncc(NOC(=O)N[C@@H]2CC[C@@H]3NCN[C@@H]32)[nH]1

18
C5H6ClN3O2S
N -1.600 1.950 0.731
N -0.930 1.099 -1.238
O 2.704 -1.798 -0.055
H -3.210 3.067 -1.313
H -3.953 1.732 -0.406
C 1.550 -1.149 0.118
O 0.628 -1.517 0.787
H 2.021 -3.730 0.289
H 2.645 -2.881 1.716
C -3.171 2.000 -1.109
N -1.892 1.656 -0.530
C 2.784 -3.046 0.652
H -3.272 1.438 -2.029
H 3.776 -3.429 0.445
C -0.339 1.550 0.845
S 1.639 0.363 -0.820
Cl 0.530 1.682 2.293
C 0.090 1.013 -0.376

Structure: COC(=O)Sc1nn(C)nc1Cl